**Geometry of CN(/C=C/O)CCl, C4H8ClNO, calculated (gas phase, Å, at the energy minimum)**

15
C4H8ClNO
H -1.853 -0.967 0.588
Cl 2.337 0.316 1.377
H 2.456 0.134 -0.977
C 0.393 -1.419 -0.579
H -0.548 1.772 0.034
N 0.440 0.028 -0.584
H -0.511 -1.752 -1.086
H 1.684 1.663 -0.452
O -2.793 0.764 1.070
H 0.406 -1.825 0.437
C -0.636 0.692 0.031
H -2.620 1.709 1.052
C 1.704 0.585 -0.341
H 1.257 -1.800 -1.118
C -1.716 0.101 0.548

Rotational constants (GHz): 3.543, 1.139, 0.992